A molecule relaxed and distorted: calculated positions (Å); atoms in the order of the SMILES, hydrogens last

## CS/C=C\[C@H](C=O)c1ccc(Cl)cc1

0.16 eV higher:
25
positions
C 1.81 -2.99 -2.51
S 1.43 -1.65 -1.37
C -0.32 -1.70 -1.44
C -1.11 -1.28 -0.46
C -0.60 -0.77 0.86
C -1.60 -0.98 1.98
O -2.73 -1.35 1.84
C -0.26 0.71 0.82
C 1.06 1.14 0.92
C 1.38 2.49 0.86
C 0.35 3.42 0.70
Cl 0.73 5.10 0.62
C -0.97 3.01 0.60
C -1.27 1.66 0.66
H 2.89 -3.00 -2.64
H 1.34 -2.81 -3.48
H 1.48 -3.95 -2.12
H -0.74 -2.05 -2.38
H -2.29 -1.29 -0.61
H 0.31 -1.31 1.13
H -1.21 -0.74 2.99
H 1.86 0.41 1.04
H 2.40 2.83 0.94
H -1.75 3.75 0.47
H -2.30 1.34 0.58

Relaxed:
25
positions
C 1.81 -2.99 -2.51
S 1.43 -1.65 -1.37
C -0.32 -1.70 -1.44
C -1.11 -1.28 -0.46
C -0.60 -0.77 0.86
C -1.60 -0.98 1.98
O -2.73 -1.35 1.84
C -0.26 0.71 0.82
C 1.06 1.14 0.92
C 1.38 2.49 0.86
C 0.35 3.42 0.70
Cl 0.73 5.10 0.62
C -0.97 3.01 0.60
C -1.27 1.66 0.66
H 2.89 -3.00 -2.64
H 1.34 -2.81 -3.48
H 1.48 -3.95 -2.12
H -0.74 -2.05 -2.38
H -2.19 -1.29 -0.60
H 0.31 -1.31 1.13
H -1.21 -0.74 2.99
H 1.86 0.41 1.04
H 2.40 2.83 0.94
H -1.75 3.75 0.47
H -2.30 1.34 0.58